# Calculated conformers (isolated molecules, atoms numbered as in the SMILES, hydrogens last, machine-learned potential, ±0.4 kJ/mol)

## C#C[C@@H]1N[C@H]1C=O

conformer: shape | ΔE (kJ/mol)
- 1: N4-C5-C6-O7 15° | 0.0
- 2: N4-C5-C6-O7 -155° | 3.0

## C=CC[C@@](N)(O)CC=O

- 1: C1-C2-C3-C4 121°; C2-C3-C4-N5 66°; C3-C4-N5-H15 60°; C3-C4-O6-H17 65°; C3-C4-C7-C8 -63°; hydrogen bond O6-H···O9 2.06 Å | 0.0
- 2: C1-C2-C3-C4 -120°; C2-C3-C4-N5 179°; C3-C4-N5-H15 -67°; C3-C4-O6-H17 -163°; C3-C4-C7-C8 62°; hydrogen bond N5-H···O9 2.25 Å | 5.3
- 3: C1-C2-C3-C4 -102°; C2-C3-C4-N5 -61°; C3-C4-N5-H15 177°; C3-C4-O6-H17 -47°; C3-C4-C7-C8 -63° | 8.8
- 4: C1-C2-C3-C4 -106°; C2-C3-C4-N5 -58°; C3-C4-N5-H15 -56°; C3-C4-O6-H17 -61°; C3-C4-C7-C8 -174° | 10.1
- 5: C1-C2-C3-C4 -22°; C2-C3-C4-N5 64°; C3-C4-N5-H15 52°; C3-C4-O6-H17 66°; C3-C4-C7-C8 -65°; hydrogen bond O6-H···O9 2.03 Å | 11.1

## C#CN1C[C@@H]1c1ccc(C#N)cc1

- 1: C4-C5-C6-C7 127° | 0.0
- 2: C4-C5-C6-C7 164° | 8.2

## COC(=O)c1ncc2ccccc2n1

- 1: C1-O2-C3-O4 0°; O2-C3-C5-N6 180° | 0.0
- 2: C1-O2-C3-O4 0°; O2-C3-C5-N6 0° | 0.6
- 3: C1-O2-C3-O4 -175°; O2-C3-C5-N6 -114° | 25.3

## O=C=NCCCl

- 1: C2-N3-C4-C5 66°; N3-C4-C5-Cl6 -65° | 0.0
- 2: C2-N3-C4-C5 179°; N3-C4-C5-Cl6 -180° | 3.7
- 3: C2-N3-C4-C5 95°; N3-C4-C5-Cl6 64° | 7.4

## CCc1cc(NC(=O)c2nnno2)nnc1CC

- 1: C1-C2-C3-C4 -91°; C4-C5-N6-C7 2°; C5-N6-C7-O8 0°; N6-C7-C9-N10 0°; N15-C16-C17-C18 -90° | 0.0
- 2: C1-C2-C3-C4 1°; C4-C5-N6-C7 0°; C5-N6-C7-O8 0°; N6-C7-C9-N10 0°; N15-C16-C17-C18 0° | 1.4
- 3: C1-C2-C3-C4 93°; C4-C5-N6-C7 1°; C5-N6-C7-O8 -1°; N6-C7-C9-N10 -175°; N15-C16-C17-C18 88° | 11.3